Distorted molecules, calculated positions (Å) and forces (eV/Å, ±0.009). Atoms in the order of the SMILES, hydrogens last

NCC[C@H](O)COO

Energy above the relaxed shape: 0.977 eV

N1: at (-0.098, 0.517, -2.491); force (-0.768, 0.885, -1.773)
C2: at (0.463, 1.286, -1.358); force (2.188, -4.010, -0.418)
C3: at (-0.223, 0.848, -0.109); force (0.788, 0.348, 1.822)
C4: at (0.010, -0.640, 0.262); force (-1.576, 0.113, 0.436)
O5: at (-0.727, -1.519, -0.622); force (1.517, 1.862, -1.945)
C6: at (-0.586, -0.984, 1.618); force (0.192, 2.215, 0.594)
O7: at (0.046, -0.115, 2.698); force (-2.478, -1.792, -2.071)
O8: at (1.262, -0.779, 2.767); force (2.602, -1.084, 2.340)
H9: at (-1.040, 0.909, -2.747); force (1.038, -0.549, 0.598)
H10: at (0.440, 0.719, -3.362); force (-0.339, -0.395, 1.038)
H11: at (1.578, 0.967, -1.318); force (-1.671, 0.735, 0.048)
H12: at (0.394, 2.286, -1.509); force (-0.078, 3.108, -0.318)
H13: at (0.153, 1.516, 0.730); force (-0.443, -0.925, -0.761)
H14: at (-1.279, 1.055, -0.218); force (-0.464, -0.162, 0.133)
H15: at (1.063, -0.847, 0.332); force (0.643, -0.209, -0.528)
H16: at (-0.524, -1.056, -1.529); force (-0.639, -1.352, 1.741)
H17: at (-0.623, -2.044, 1.824); force (0.865, -0.189, 0.418)
H18: at (-1.600, -0.706, 1.592); force (-1.389, 0.755, 0.091)
H19: at (1.245, -1.182, 3.681); force (0.014, 0.647, -1.445)

Bond to hydrogen, length, relaxed length, force on H away from its neighbour:
N1–H9 1.052 1.012 -1.280
N1–H10 1.043 1.010 -1.118
C2–H11 1.160 1.092 -1.806
C2–H12 1.014 1.094 3.119
C3–H13 1.136 1.092 -1.252
C3–H14 1.082 1.095 0.409
C4–H15 1.075 1.096 0.635
O5–H16 1.038 0.970 -2.248
C6–H17 1.080 1.091 0.235
C6–H18 1.052 1.091 1.536
O8–H19 0.999 0.963 -1.583

C=C[C@H](S/C=C/[SiH3])[C@@H]1CO1

Energy above the relaxed shape: 1.009 eV

C1: at (-1.291, -3.346, -0.871); force (-2.766, -0.627, 3.384)
C2: at (-0.619, -2.335, -1.292); force (1.748, 2.477, -0.288)
C3: at (-0.428, -0.984, -0.615); force (-1.724, -0.314, -1.203)
S4: at (1.293, -0.739, -0.280); force (0.946, -1.601, -0.211)
C5: at (1.359, 0.913, -0.004); force (2.062, 3.767, 0.681)
C6: at (2.547, 1.649, 0.219); force (-5.275, 0.271, -0.390)
Si7: at (2.466, 3.492, 0.539); force (-0.215, -1.052, 0.311)
C8: at (-1.234, -0.861, 0.626); force (-1.207, -0.035, 1.640)
C9: at (-2.674, -0.353, 0.681); force (4.815, 1.216, -4.805)
O10: at (-1.463, 0.467, 1.021); force (-1.654, -0.209, 0.659)
H11: at (-1.904, -3.258, 0.080); force (0.826, -0.286, -1.243)
H12: at (-1.367, -4.253, -1.386); force (0.032, -1.075, -0.719)
H13: at (-0.056, -2.456, -2.172); force (0.672, 0.036, -1.129)
H14: at (-0.773, -0.176, -1.322); force (0.349, -0.700, 0.557)
H15: at (0.410, 1.462, 0.003); force (0.284, -0.344, 0.008)
H16: at (3.411, 1.125, 0.200); force (2.820, -1.517, 0.003)
H17: at (3.013, 3.765, 1.885); force (-0.077, 0.137, -0.005)
H18: at (1.047, 3.930, 0.447); force (0.242, -0.020, -0.010)
H19: at (3.311, 4.166, -0.425); force (0.216, 0.412, -0.364)
H20: at (-0.944, -1.506, 1.483); force (-0.001, 0.288, -0.730)
H21: at (-3.322, -0.701, 1.376); force (-1.723, -0.509, 2.251)
H22: at (-2.977, -0.068, -0.368); force (-0.369, -0.316, 1.605)

Bond to hydrogen, length, relaxed length, force on H away from its neighbour:
C1–H11 1.135 1.081 -1.510
C1–H12 1.046 1.081 1.284
C2–H13 1.052 1.084 1.300
C3–H14 1.128 1.092 -0.958
C5–H15 1.096 1.084 -0.418
C6–H16 1.011 1.086 3.197
Si7–H17 1.478 1.478 -0.008
Si7–H18 1.488 1.477 -0.236
Si7–H19 1.448 1.477 0.560
C8–H20 1.111 1.084 -0.730
C9–H21 1.012 1.082 2.824
C9–H22 1.128 1.083 -1.473

CC(=O)C[C@H](O)C(=O)CCC#N

Energy above the relaxed shape: 0.233 eV

C1: at (1.824, 2.672, -1.336); force (0.159, 0.009, 0.044)
C2: at (1.231, 1.692, -0.369); force (-0.588, 0.171, -0.510)
O3: at (1.819, 0.681, -0.031); force (-0.255, 0.235, 0.169)
C4: at (-0.198, 2.024, 0.109); force (3.402, -1.365, 4.395)
C5: at (-0.720, 0.820, 0.941); force (-0.372, 0.275, -0.593)
O6: at (0.009, 0.516, 2.106); force (0.078, 0.284, -0.267)
C7: at (-0.888, -0.378, 0.006); force (0.011, -0.006, 0.129)
O8: at (-1.256, -0.211, -1.136); force (-0.014, 0.006, -0.048)
C9: at (-0.622, -1.748, 0.573); force (-0.012, -0.016, -0.014)
C10: at (-0.993, -2.835, -0.428); force (-0.017, -0.009, 0.033)
C11: at (-0.721, -4.167, 0.109); force (0.009, -0.039, 0.010)
N12: at (-0.499, -5.211, 0.553); force (-0.007, 0.031, -0.010)
H13: at (1.730, 3.688, -0.957); force (0.004, 0.007, 0.000)
H14: at (1.261, 2.621, -2.269); force (-0.016, -0.015, 0.007)
H15: at (2.865, 2.430, -1.525); force (0.018, 0.023, -0.018)
H16: at (-0.068, 2.867, 0.837); force (-0.269, -0.409, -0.714)
H17: at (-0.799, 2.279, -0.653); force (-2.119, 0.884, -2.639)
H18: at (-1.729, 1.072, 1.277); force (-0.026, -0.073, 0.046)
H19: at (0.915, 0.350, 1.818); force (-0.013, 0.002, 0.012)
H20: at (0.435, -1.807, 0.836); force (0.012, -0.003, 0.001)
H21: at (-1.166, -1.856, 1.512); force (-0.004, -0.002, -0.004)
H22: at (-0.433, -2.704, -1.351); force (0.015, 0.004, -0.028)
H23: at (-2.048, -2.771, -0.689); force (0.003, 0.005, -0.002)

Bond to hydrogen, length, relaxed length, force on H away from its neighbour:
C1–H13 1.088 1.088 0.006
C1–H14 1.091 1.091 0.003
C1–H15 1.085 1.085 0.015
C4–H16 1.121 1.092 -0.802
C4–H17 1.003 1.090 3.498
C5–H18 1.093 1.093 0.021
O6–H19 0.965 0.965 -0.016
C9–H20 1.091 1.091 0.012
C9–H21 1.091 1.091 -0.001
C10–H22 1.088 1.088 0.032
C10–H23 1.089 1.089 -0.002

O=C1OC[C@H](CF)[C@@H]1[N+](=O)[O-]

Energy above the relaxed shape: 8.862 eV

O1: at (1.674, -1.986, 1.533); force (-0.244, 2.381, 1.432)
C2: at (1.136, -0.933, 1.293); force (-2.759, 0.073, -3.781)
O3: at (1.057, 0.349, 1.665); force (4.820, -3.160, 5.619)
C4: at (0.381, 1.237, 0.896); force (-6.236, -3.893, 0.751)
C5: at (0.343, 0.486, -0.458); force (-3.376, 8.782, 2.638)
C6: at (-0.721, 0.919, -1.212); force (-4.949, 6.297, 5.721)
F7: at (-0.734, 2.420, -1.159); force (0.111, -2.581, -0.653)
C8: at (0.266, -0.702, -0.013); force (6.321, -17.021, -2.483)
N9: at (-0.961, -1.637, -0.124); force (10.121, 11.562, 12.541)
O10: at (-1.367, -1.478, 0.966); force (-4.175, -0.928, 6.466)
O11: at (-1.414, -2.099, -0.945); force (-7.694, -9.328, -16.329)
H12: at (-0.742, 1.033, 1.303); force (2.029, 1.920, -0.748)
H13: at (0.901, 2.023, 1.235); force (0.844, 4.220, -0.479)
H14: at (1.085, 0.878, -0.865); force (7.429, 1.778, -3.933)
H15: at (-1.681, 0.635, -0.780); force (-0.140, 0.239, 0.249)
H16: at (-0.749, 0.600, -2.083); force (0.130, -2.156, -8.531)
H17: at (1.131, -1.466, -0.784); force (-2.232, 1.814, 1.520)

Bond to hydrogen, length, relaxed length, force on H away from its neighbour:
C4–H12 1.212 1.088 -2.455
C4–H13 1.002 1.085 3.588
C5–H14 0.933 1.091 8.374
C6–H15 1.090 1.090 0.160
C6–H16 0.928 1.088 8.744
C8–H17 1.388 1.084 -3.234

CC#CC/C(=N\C)C(F)F

Energy above the relaxed shape: 2.145 eV

C1: at (2.829, -1.874, -0.290); force (-0.683, -3.184, 0.617)
C2: at (1.708, -1.008, -0.536); force (-6.080, 5.729, -1.723)
C3: at (0.728, -0.174, -0.806); force (11.577, -9.725, 2.514)
C4: at (-0.174, 0.761, -0.996); force (-6.016, 1.972, -2.314)
C5: at (-0.932, 1.054, 0.204); force (-4.465, 0.799, 6.330)
N6: at (-1.720, 0.276, 1.043); force (3.459, 2.647, -4.704)
C7: at (-1.807, -1.082, 0.548); force (-1.186, -1.315, 2.220)
C8: at (-0.918, 2.572, 0.712); force (-1.289, -3.841, -0.180)
F9: at (-1.462, 3.275, -0.300); force (0.110, 0.934, -0.026)
F10: at (0.357, 2.869, 0.869); force (1.206, 1.278, 0.163)
H11: at (3.804, -1.472, -0.519); force (0.056, 0.206, -0.089)
H12: at (2.654, -2.855, -0.866); force (0.545, 1.450, 0.440)
H13: at (2.805, -2.273, 0.768); force (0.203, 0.812, -0.890)
H14: at (-0.926, 0.386, -1.750); force (0.270, 0.178, 0.414)
H15: at (0.127, 1.645, -1.457); force (1.017, 1.586, -0.523)
H16: at (-1.137, -1.658, 1.197); force (0.281, -0.141, -0.345)
H17: at (-1.607, -1.344, -0.493); force (-0.141, 0.438, 0.091)
H18: at (-2.799, -1.444, 0.924); force (0.560, 0.139, -0.949)
H19: at (-1.498, 2.695, 1.667); force (0.573, 0.038, -1.048)

Bond to hydrogen, length, relaxed length, force on H away from its neighbour:
C1–H11 1.079 1.087 0.146
C1–H12 1.151 1.089 -1.539
C1–H13 1.131 1.089 -1.123
C4–H14 1.129 1.091 -0.515
C4–H15 1.041 1.089 1.872
C7–H16 1.096 1.089 0.042
C7–H17 1.092 1.091 -0.218
C7–H18 1.121 1.086 -0.859
C8–H19 1.124 1.086 -1.182

CC(=O)C[C@H](C(=O)O)c1ccc(N)cc1

Energy above the relaxed shape: 0.296 eV

C1: at (0.827, 2.200, -3.578); force (-1.067, -0.255, -4.899)
C2: at (0.131, 1.020, -3.042); force (-0.124, -0.518, 1.211)
O3: at (-0.637, 0.306, -3.648); force (0.172, 0.273, -0.187)
C4: at (0.456, 0.772, -1.584); force (-0.188, -0.321, 0.144)
C5: at (-0.464, -0.261, -0.950); force (0.042, 0.009, 0.043)
C6: at (-1.889, 0.241, -0.987); force (0.026, -0.020, 0.003)
O7: at (-2.211, 1.403, -0.997); force (-0.010, 0.011, -0.002)
O8: at (-2.779, -0.764, -0.956); force (-0.007, 0.014, -0.007)
C9: at (-0.076, -0.564, 0.481); force (-0.007, -0.025, 0.033)
C10: at (0.401, -1.823, 0.838); force (-0.015, 0.024, -0.004)
C11: at (0.779, -2.105, 2.144); force (-0.003, 0.004, -0.006)
C12: at (0.680, -1.128, 3.134); force (0.008, 0.002, 0.022)
N13: at (1.112, -1.387, 4.437); force (-0.003, -0.028, 0.005)
C14: at (0.199, 0.135, 2.783); force (-0.017, 0.020, -0.020)
C15: at (-0.174, 0.410, 1.475); force (0.015, -0.037, -0.002)
H16: at (1.877, 2.196, -3.467); force (1.078, -0.035, 0.595)
H17: at (0.643, 2.185, -4.758); force (0.403, 0.076, 2.371)
H18: at (0.393, 3.114, -3.264); force (-0.317, 0.786, 0.716)
H19: at (1.492, 0.431, -1.519); force (0.015, -0.001, 0.001)
H20: at (0.403, 1.717, -1.043); force (-0.004, 0.007, -0.010)
H21: at (-0.433, -1.184, -1.528); force (-0.003, -0.003, -0.004)
H22: at (-3.652, -0.352, -0.953); force (-0.006, -0.004, 0.005)
H23: at (0.474, -2.597, 0.086); force (0.002, -0.006, -0.004)
H24: at (1.151, -3.089, 2.397); force (0.007, -0.009, 0.004)
H25: at (0.676, -0.810, 5.138); force (0.000, 0.004, -0.001)
H26: at (1.078, -2.359, 4.697); force (0.004, 0.023, -0.008)
H27: at (0.115, 0.904, 3.540); force (0.005, -0.006, 0.000)
H28: at (-0.558, 1.391, 1.229); force (-0.006, 0.015, 0.000)

Bond to hydrogen, length, relaxed length, force on H away from its neighbour:
C1–H16 1.056 1.089 1.135
C1–H17 1.194 1.085 -2.406
C1–H18 1.059 1.091 1.020
C4–H19 1.093 1.093 0.015
C4–H20 1.090 1.090 0.001
C5–H21 1.089 1.089 0.005
O8–H22 0.965 0.965 0.004
C10–H23 1.082 1.082 0.007
C11–H24 1.082 1.082 0.012
N13–H25 1.007 1.007 0.002
N13–H26 1.007 1.007 -0.024
C14–H27 1.082 1.082 -0.005
C15–H28 1.082 1.082 0.016

C[S@](=O)CC(=O)/C=C\C(C)(C)C

Energy above the relaxed shape: 0.407 eV

C1: at (-1.201, 3.540, 1.205); force (0.898, -0.404, 0.665)
S2: at (-0.334, 3.891, -0.304); force (-1.348, -0.789, -1.771)
O3: at (-1.278, 3.427, -1.409); force (1.141, 0.690, 1.122)
C4: at (0.983, 2.628, -0.185); force (1.262, 1.750, 1.470)
C5: at (0.499, 1.283, 0.156); force (-0.670, -1.974, 0.297)
O6: at (0.576, 0.865, 1.314); force (-0.075, 0.481, -0.998)
C7: at (-0.118, 0.503, -0.983); force (0.696, 0.990, 1.136)
C8: at (-0.260, -0.816, -1.097); force (-0.253, -0.328, -0.487)
C9: at (0.145, -1.979, -0.239); force (-0.700, 0.296, 1.161)
C10: at (1.597, -1.847, 0.234); force (-0.559, -3.562, -0.561)
C11: at (-0.034, -3.259, -1.051); force (-0.764, 0.467, -0.410)
C12: at (-0.825, -2.061, 1.001); force (0.229, 1.325, -1.191)
H13: at (-1.570, 2.514, 1.205); force (-0.045, 0.142, -0.056)
H14: at (-1.987, 4.257, 1.292); force (-0.544, 0.347, -0.101)
H15: at (-0.497, 3.688, 2.032); force (-0.163, -0.116, -0.069)
H16: at (1.653, 3.011, 0.667); force (-0.816, -0.579, -1.293)
H17: at (1.496, 2.696, -1.142); force (-0.020, -0.059, 0.005)
H18: at (-0.460, 1.119, -1.796); force (-0.117, 0.232, -0.136)
H19: at (-0.755, -1.074, -2.027); force (-0.050, -0.295, -0.035)
H20: at (2.227, -1.830, -0.644); force (0.395, 0.297, -0.090)
H21: at (1.761, -1.066, 0.892); force (0.340, 1.589, 1.069)
H22: at (1.834, -2.829, 0.769); force (-0.123, 1.263, -0.512)
H23: at (0.625, -3.225, -1.928); force (-0.298, -0.248, 0.099)
H24: at (0.164, -4.141, -0.462); force (0.315, -0.212, 0.201)
H25: at (-1.106, -3.333, -1.352); force (0.822, 0.038, -0.113)
H26: at (-1.870, -2.139, 0.685); force (0.185, -0.082, -0.026)
H27: at (-0.724, -1.177, 1.633); force (0.042, -0.056, -0.154)
H28: at (-0.551, -2.906, 1.562); force (0.216, -1.208, 0.779)

Bond to hydrogen, length, relaxed length, force on H away from its neighbour:
C1–H13 1.090 1.088 -0.118
C1–H14 1.067 1.087 0.625
C1–H15 1.096 1.088 -0.172
C4–H16 1.150 1.088 -1.627
C4–H17 1.088 1.089 -0.018
C7–H18 1.076 1.084 0.273
C8–H19 1.085 1.086 0.123
C10–H20 1.081 1.090 0.308
C10–H21 1.034 1.085 1.934
C10–H22 1.143 1.092 -1.350
C11–H23 1.098 1.091 -0.266
C11–H24 1.079 1.090 0.341
C11–H25 1.116 1.091 -0.762
C12–H26 1.095 1.091 -0.163
C12–H27 1.091 1.087 -0.131
C12–H28 1.051 1.091 1.444

FC(F)/C=C\C=C/Br

Energy above the relaxed shape: 4.869 eV

F1: at (-1.463, -0.237, -2.442); force (-8.669, -8.320, -8.708)
C2: at (-0.899, 0.405, -1.694); force (13.358, 4.237, 3.400)
F3: at (-0.180, 1.418, -2.701); force (-0.121, -0.885, 1.340)
C4: at (0.266, -0.455, -1.108); force (-0.617, 0.343, -5.752)
C5: at (0.645, -0.563, 0.114); force (-0.519, 1.806, 2.275)
C6: at (0.120, 0.357, 1.227); force (-2.491, -0.649, -15.582)
C7: at (0.397, 0.066, 2.323); force (0.495, 1.017, 16.681)
Br8: at (1.715, -0.985, 3.038); force (0.532, -0.667, 0.263)
H9: at (-1.326, 1.157, -1.269); force (-3.211, 3.815, 3.706)
H10: at (0.823, -1.046, -2.048); force (-1.831, 1.313, 2.751)
H11: at (1.258, -1.391, 0.296); force (1.274, -0.563, 0.905)
H12: at (-0.719, 0.946, 0.931); force (-0.094, 0.668, 0.151)
H13: at (-0.214, 0.752, 3.143); force (1.895, -2.115, -1.431)

Bond to hydrogen, length, relaxed length, force on H away from its neighbour:
C2–H9 0.964 1.087 6.035
C4–H10 1.242 1.082 -3.527
C5–H11 1.046 1.082 1.350
C6–H12 1.067 1.083 0.401
C7–H13 1.231 1.077 -3.071